# Calculated conformers (gas phase, atoms numbered as in the SMILES, hydrogens last, machine-learned potential, ±0.004 eV)

## O/N=C\[C@H]1C[C@H]1/C=N/O

conformer: shape | ΔE (eV)
1: H10-O1-N2-C3 -180°; N2-C3-C4-C5 148°; C5-C6-C7-N8 -6°; C7-N8-O9-H17 179° | 0.000
2: H10-O1-N2-C3 -179°; N2-C3-C4-C5 157°; C5-C6-C7-N8 -149°; C7-N8-O9-H17 179° | 0.017

## O/N=C\[C@H]1C[C@@H]1/C=N/O

1: H10-O1-N2-C3 -180°; N2-C3-C4-C5 148°; C5-C6-C7-N8 147°; C7-N8-O9-H17 180° | 0.000
2: H10-O1-N2-C3 -179°; N2-C3-C4-C5 149°; C5-C6-C7-N8 4°; C7-N8-O9-H17 -179° | 0.019
3: H10-O1-N2-C3 180°; N2-C3-C4-C5 -36°; C5-C6-C7-N8 -1°; C7-N8-O9-H17 -178° | 0.081

## CS(=O)(=O)c1cc(OC(F)(F)F)on1

1: C1-S2-C5-C6 179°; C6-C7-O8-C9 1°; C7-O8-C9-F10 -60° | 0.000
2: C1-S2-C5-C6 -167°; C6-C7-O8-C9 8°; C7-O8-C9-F10 -61° | 0.003
3: C1-S2-C5-C6 -176°; C6-C7-O8-C9 129°; C7-O8-C9-F10 -166° | 0.045

## NCCOCOCC(N)=O

1: H11-N1-C2-C3 -67°; N1-C2-C3-O4 -61°; C2-C3-O4-C5 -68°; C3-O4-C5-O6 88°; O4-C5-O6-C7 98°; hydrogen bond N9-H···N1 2.07 Å | 0.000
2: H11-N1-C2-C3 -69°; N1-C2-C3-O4 81°; C2-C3-O4-C5 -86°; C3-O4-C5-O6 87°; O4-C5-O6-C7 64°; hydrogen bond N1-H···O6 2.11 Å | 0.018
3: H11-N1-C2-C3 167°; N1-C2-C3-O4 177°; C2-C3-O4-C5 180°; C3-O4-C5-O6 -68°; O4-C5-O6-C7 -68° | 0.050
4: H11-N1-C2-C3 -73°; N1-C2-C3-O4 179°; C2-C3-O4-C5 -89°; C3-O4-C5-O6 -71°; O4-C5-O6-C7 -65° | 0.069
5: H11-N1-C2-C3 178°; N1-C2-C3-O4 62°; C2-C3-O4-C5 -177°; C3-O4-C5-O6 63°; O4-C5-O6-C7 62° | 0.094

## N#CC[C@H]1C=C1C(F)F

1: C2-C3-C4-C5 87°; C5-C6-C7-F8 10° | 0.000
2: C2-C3-C4-C5 -155°; C5-C6-C7-F8 0° | 0.015
3: C2-C3-C4-C5 86°; C5-C6-C7-F8 -125° | 0.027

## COCCCc1ccncc1

1: C1-O2-C3-C4 178°; O2-C3-C4-C5 -57°; C3-C4-C5-C6 -58°; C4-C5-C6-C7 -80° | 0.000
2: C1-O2-C3-C4 -179°; O2-C3-C4-C5 61°; C3-C4-C5-C6 179°; C4-C5-C6-C7 -92° | 0.035
3: C1-O2-C3-C4 -71°; O2-C3-C4-C5 -53°; C3-C4-C5-C6 -61°; C4-C5-C6-C7 93° | 0.059
4: C1-O2-C3-C4 -179°; O2-C3-C4-C5 -177°; C3-C4-C5-C6 -63°; C4-C5-C6-C7 -66° | 0.064
5: C1-O2-C3-C4 179°; O2-C3-C4-C5 -180°; C3-C4-C5-C6 -180°; C4-C5-C6-C7 89° | 0.069